Enthalpies of isomers (computed, isolated molecules, 298.15 K):

C16H26F3NO2 (±0.9 kcal/mol)

isomer: ΔH relative to the lowest isomer listed (kcal/mol)
C[C@@]12CC[C@@H](OC3CCCCC3)C[C@H]1[C@H](C(F)(F)F)OCN2: 0.0
OCC[C@@H]1C[C@@H]2NCC[C@@]2(O)[C@H](C[C@H]2C[C@H](C(F)(F)F)C2)C1: 8.3

C12H13F3S (±0.7 kcal/mol)

FC(F)(F)c1ccc([C@@H]2CC[C@H](S)C2)cc1: 0.0
CC(C)C(=S)Cc1ccc(C(F)(F)F)cc1: 9.8
C=CCCSCc1ccc(C(F)(F)F)cc1: 17.6
CS[C@@H]1CC[C@H]1c1ccc(C(F)(F)F)cc1: 18.6

C8H16BrN3S (±0.2 kcal/mol)

NC[C@@H]1CS[C@@H]2NC[C@@H](N)C[C@]12Br: 0.0
NC[C@@H]1CS[C@H]2NC[C@@H](N)C[C@@]12Br: 0.5
NC[C@@H]1CS[C@@H]2NC[C@@H](N)C[C@@]12Br: 1.7
NC[C@@H]1CS[C@H]2NC[C@@H](N)C[C@]12Br: 7.1

C11H21ClOSSi (±0.7 kcal/mol)

C[Si](C)(C)[C@@H]1[C@H]2SCCC[C@@H]2OC[C@@H]1Cl: 0.0
CO[C@@]12CC[C@@H]1[C@@H](Cl)[C@](C)([Si](C)(C)C)S2: 22.5